Enthalpies of isomers (calculated, gas phase, 298.15 K, from a machine-learned potential, ±0.013 eV):

C14H28NO2P:

isomer: enthalpy above the lowest of these (eV)
CC(=O)N[C@@H](C)[C@]1([P@@](C)CC(C)(C)C)CCOC1: 0.000
CC(=O)N[C@@H](C)[C@@]1([P@](C)CC(C)(C)C)CCOC1: 0.028
CC(=O)N[C@@H](C)[C@@]1([P@@](C)CC(C)(C)C)CCOC1: 0.025
CC(=O)N[C@@H](C)[C@]1([P@](C)CC(C)(C)C)CCOC1: 0.021

C14H14N6S:

NNc1nc(/N=C/c2cccc3ccccc23)sc1NN: 0.000
NNc1nc(/N=C\c2cccc3ccccc23)sc1NN: 0.275